**Computed bond dissociation enthalpies (isolated molecules, 298.15 K, some bonds left out, from a machine-learned potential, ±0.5 kcal/mol)**

CCC1CCN(SC)C1

bond: radicals formed | bond dissociation enthalpy (kcal/mol)
C-S: CCC1CCN([S])C1 + [CH3] | 55.3
N-S: CCC1CC[N]C1 + C[S] | 58.6
C-C: [CH2]C + CSN1C[CH]CC1 | 86.2
C-C: [CH3] + [CH2]C1CCN(SC)C1 | 89.3
C-H: CCC1C[CH]N(SC)C1 + [H] | 90.4
C-H: CCC1[CH]N(SC)CC1 + [H] | 91.2
C-H: [CH2]SN1CCC(CC)C1 + [H] | 93.9
C-H: CC[C]1CCN(SC)C1 + [H] | 96.7
C-H: CCC1[CH]CN(SC)C1 + [H] | 97.6
C-H: C[CH]C1CCN(SC)C1 + [H] | 98.7
C-H: [CH2]CC1CCN(SC)C1 + [H] | 101.1

CCC1CCN(c2ccccc2)C1

C-C: [CH2]C + [CH]1CCN(c2ccccc2)C1 | 87.3
C-H: CCC1[CH]N(c2ccccc2)CC1 + [H] | 89.3
C-H: CCC1C[CH]N(c2ccccc2)C1 + [H] | 89.5
C-C: [CH3] + [CH2]C1CCN(c2ccccc2)C1 | 89.6
C-N: CCC1CC[N]C1 + [c]1ccccc1 | 96.1
C-H: CC[C]1CCN(c2ccccc2)C1 + [H] | 96.6
C-H: CCC1[CH]CN(c2ccccc2)C1 + [H] | 98.6
C-H: C[CH]C1CCN(c2ccccc2)C1 + [H] | 98.9
C-H: [CH2]CC1CCN(c2ccccc2)C1 + [H] | 101.3
C-H: CCC1CCN(c2c[c]ccc2)C1 + [H] | 112.0
C-H: CCC1CCN(c2[c]cccc2)C1 + [H] | 112.4
C-H: CCC1CCN(c2cc[c]cc2)C1 + [H] | 113.7

CCN1CCC(Br)C1

C-Br: CCN1C[CH]CC1 + [Br] | 68.7
C-N: [CH2]C + BrC1CC[N]C1 | 77.3
C-C: [CH3] + [CH2]N1CCC(Br)C1 | 82.2
C-H: CCN1[CH]CC(Br)C1 + [H] | 91.2
C-H: C[CH]N1CCC(Br)C1 + [H] | 92.5
C-H: CCN1CC[C](Br)C1 + [H] | 96.3
C-H: CCN1C[CH]C(Br)C1 + [H] | 96.7
C-H: [CH2]CN1CCC(Br)C1 + [H] | 101.6